Bonds broken and formed, calculated (isolated molecules, 298.15 K, bond dissociation enthalpies in kcal/mol, ±0.5 kcal/mol):

BrCCCCCBr + ClCl (chlorine) → ClC(CBr)CCCBr + Cl (hydrogen chloride): ΔH -30.3 kcal/mol
  broken: C-H in BrCCCCCBr 96.4, Cl-Cl in ClCl (chlorine) 57.8
  formed: C-Cl in ClC(CBr)CCCBr 81.5, H-Cl in Cl (hydrogen chloride) 103.0